**Calculated bond strengths (gas phase, 298.15 K, ±2 kJ/mol)**

NC(=O)c1cc(-c2ccccc2)[nH]n1:

bond: radicals formed | bond dissociation enthalpy (kJ/mol)
N-H: NC(=O)C1=N[N]C(c2ccccc2)=C1 + hydrogen atom ([H]) | 419.0
C-N: amino radical ([NH2]) + O=[C]c1cc(-c2ccccc2)[nH]n1 | 428.0
C-C: N[C]=O + [c]1cc(-c2ccccc2)[nH]n1 | 454.7
C-H: NC(=O)c1cc(-c2[c]cccc2)[nH]n1 + hydrogen atom ([H]) | 467.7
C-H: NC(=O)c1cc(-c2c[c]ccc2)[nH]n1 + hydrogen atom ([H]) | 472.6
C-H: NC(=O)c1cc(-c2cc[c]cc2)[nH]n1 + hydrogen atom ([H]) | 473.6
N-H: [NH]C(=O)c1cc(-c2ccccc2)[nH]n1 + hydrogen atom ([H]) | 482.0
C-H: NC(=O)c1[c]c(-c2ccccc2)[nH]n1 + hydrogen atom ([H]) | 511.1
C-C: NC(=O)c1c[c][nH]n1 + phenyl radical ([c]1ccccc1) | 528.2

C#CC1NC1C(=C)C:

C-H: C#CC1NC1C([CH2])=C + hydrogen atom ([H]) | 369.9
C-H: C#CC1N[C]1C(=C)C + hydrogen atom ([H]) | 401.1
N-H: C#CC1[N]C1C(=C)C + hydrogen atom ([H]) | 404.8
C-H: C#C[C]1NC1C(=C)C + hydrogen atom ([H]) | 413.1
C-C: C#CC1NC1[C]=C + methyl radical ([CH3]) | 421.1
C-C: C#CC1[CH]N1 + C=[C]C | 442.5
C-H: [CH]=C(C)C1NC1C#C + hydrogen atom ([H]) | 471.8
C-H: [C]#CC1NC1C(=C)C + hydrogen atom ([H]) | 548.3
C-C: [C]#C + C=C(C)C1[CH]N1 | 548.6

Fc1cc2ccc(C(F)(F)F)cc2o1:

C-C: Fc1cc2cc[c]cc2o1 + F[C](F)F | 463.9
C-H: Fc1cc2[c]cc(C(F)(F)F)cc2o1 + hydrogen atom ([H]) | 478.3
C-H: Fc1cc2c[c]c(C(F)(F)F)cc2o1 + hydrogen atom ([H]) | 479.7
C-H: Fc1cc2ccc(C(F)(F)F)[c]c2o1 + hydrogen atom ([H]) | 489.2
C-F: F[C](F)c1ccc2cc(F)oc2c1 + fluorine atom ([F]) | 498.4
C-H: Fc1[c]c2ccc(C(F)(F)F)cc2o1 + hydrogen atom ([H]) | 512.3
C-F: fluorine atom ([F]) + FC(F)(F)c1ccc2c[c]oc2c1 | 549.8

O=Cc1cnc(-c2ccccc2)cn1:

C-H: O=[C]c1cnc(-c2ccccc2)cn1 + hydrogen atom ([H]) | 389.1
C-C: formyl radical ([CH]=O) + [c]1cnc(-c2ccccc2)cn1 | 392.6
C-H: O=Cc1cnc(-c2ccccc2)[c]n1 + hydrogen atom ([H]) | 443.4
C-H: O=Cc1[c]nc(-c2ccccc2)cn1 + hydrogen atom ([H]) | 454.6
C-H: O=Cc1cnc(-c2[c]cccc2)cn1 + hydrogen atom ([H]) | 466.5
C-H: O=Cc1cnc(-c2c[c]ccc2)cn1 + hydrogen atom ([H]) | 472.1
C-H: O=Cc1cnc(-c2cc[c]cc2)cn1 + hydrogen atom ([H]) | 472.9
C-C: O=Cc1cn[c]cn1 + phenyl radical ([c]1ccccc1) | 482.8